Isomers (computed, gas phase, 298.15 K)

C5H13NO2 (±0.016 eV):

isomer           relative enthalpy (eV)
N[C@@H](CO)CCCO  0.000
COCC(N)COC       0.915

C10H8N2O5 (±0.03 eV):

isomer                                            relative enthalpy (eV)
O=C1NC(=O)[C@@H](c2ccc([N+](=O)[O-])cc2)[C@@H]1O  0.000
CC(=O)NC(=O)C(=O)c1ccc([N+](=O)[O-])cc1           0.282
O=C(O)[C@@H]1NC(=O)[C@H]1c1ccc([N+](=O)[O-])cc1   0.540
N#Cc1ccc(COC(=O)OC[N+](=O)[O-])cc1                0.926
C#C[C@@]1(C(N)=O)c2noc(CO)c2O[C@@H]1C=O           2.522
O=CCC(=O)O/N=C/c1ccc([N+](=O)[O-])cc1             2.606

C15H27NO (±0.012 eV):

isomer                                             relative enthalpy (eV)
O[C@@H]([C@@H]1CC[C@H]2CCCC[C@@H]2C1)[C@H]1CCCN1   0.000
O[C@@H]([C@H]1CC[C@@H]2CCCC[C@H]2C1)[C@@H]1CCCN1   0.040
O[C@@H]([C@@H]1CC[C@@H]2CCCC[C@H]2C1)[C@@H]1CCCN1  0.377
O[C@@H]([C@@H]1CC[C@@H]2CCCC[C@@H]2C1)[C@H]1CCCN1  0.463

C11H12N2 (±0.01 eV):

isomer               relative enthalpy (eV)
N#CCC/N=C/Cc1ccccc1  0.000
N#CCC/N=C\Cc1ccccc1  0.142